## Proton affinity by substituent (computed, gas phase, 298.15 K, machine-learned potential, ±3 kJ/mol)

substituent	molecule	product	proton affinity (kJ/mol)
cyano	CN(CC#N)C(=O)CC(C)(C)C	CN(CC#N)C(=[OH+])CC(C)(C)C	888.7
formyl	CN(CC=O)C(=O)CC(C)(C)C	CN(CC=O)C(=[OH+])CC(C)(C)C	923.8
H	CN(C)C(=O)CC(C)(C)C	CN(C)C(=[OH+])CC(C)(C)C	933.3
benzyl	CN(CCc1ccccc1)C(=O)CC(C)(C)C	CN(CCc1ccccc1)C(=[OH+])CC(C)(C)C	944.8
acetamido	CC(=O)NCN(C)C(=O)CC(C)(C)C	CC(=O)NCN(C)C(=[OH+])CC(C)(C)C	957.5